Reaction enthalpies from bond strengths (computed, isolated molecules, 298.15 K, bond dissociation enthalpies in kJ/mol, from a machine-learned potential, ±2 kJ/mol)

CC(=O)Oc1coc(N)n1 + Cl → NCl + CC(=O)Oc1cocn1
Broken: N-C in CC(=O)Oc1coc(N)n1 485.3, Cl-H in Cl 431.1
Formed: N-Cl in NCl 256.4, C-H in CC(=O)Oc1cocn1 499.7
ΔH = 916.4 - 756.1 = 160.3 kJ/mol

CC(=O)Oc1coc([N+](=O)[O-])n1 + Cl → CC(=O)Oc1coc(Cl)n1 + O=[NH+][O-]
Broken: C-N in CC(=O)Oc1coc([N+](=O)[O-])n1 287.2, Cl-H in Cl 431.1
Formed: C-Cl in CC(=O)Oc1coc(Cl)n1 417.5, N-H in O=[NH+][O-] 294.5
ΔH = 718.3 - 712.0 = 6.3 kJ/mol